Calculated reaction energies (gas phase, 298.15 K, machine-learned potential, ±0.5 kcal/mol):

| reaction | reaction enthalpy (kcal/mol) | Gibbs energy of reaction (kcal/mol) |
| --- | --- | --- |
| CCC=NCC + chlorine (ClCl) -> CCC=NCCCl + hydrogen chloride (Cl) | -28.8 | -28.2 |
| CCC=NCC + hydrogen ([H][H]) -> CCCNCC | -19.2 | -10.5 |
| CCC=NCC + chlorine (ClCl) -> CCN=CC(C)Cl + hydrogen chloride (Cl) | -29.8 | -29.2 |
| CCC=NCC + methane (C) -> C=NCC + propane (CCC) | 8.4 | 7.1 |